Calculated positions (nm) and forces (kJ/mol/nm, ±9), distorted molecules. Atoms in the order of the SMILES, hydrogens last

**CS(=O)(=O)c1ccno1**

Energy above the relaxed shape: 59.0 kJ/mol

{"atoms": ["C", "S", "O", "O", "C", "C", "C", "N", "O", "H", "H", "H", "H", "H"],
 "positions": [[0.0137, 0.2164, 0.0041], [-0.1002, 0.1013, -0.0477], [-0.2131, 0.1069, 0.0351], [-0.1005, 0.0858, -0.1901], [-0.0172, -0.053, 0.0083], [0.0243, -0.1602, -0.0576], [0.0703, -0.249, 0.0376], [0.0687, -0.1925, 0.156], [-0.0005, -0.0656, 0.1436], [0.0355, 0.2114, 0.1076], [-0.0261, 0.316, -0.0227], [0.1136, 0.2064, -0.046], [0.0109, -0.1696, -0.1682], [0.1196, -0.3436, 0.0264]],
 "forces": [[1875.0, 2084.0, -1302.0], [2043.0, -3903.0, -455.0], [-1809.0, 826.0, 449.0], [-428.0, 794.0, 304.0], [-1061.0, 2263.0, 1415.0], [-917.0, -57.0, -3800.0], [884.0, 571.0, 1330.0], [-787.0, -56.0, 1175.0], [1288.0, -1466.0, -1727.0], [-385.0, -212.0, 1056.0], [104.0, -389.0, 219.0], [-1096.0, -187.0, 23.0], [355.0, -95.0, 1270.0], [-67.0, -173.0, 43.0]]}

Bond to hydrogen, length, relaxed length, force on H away from its neighbour:
C1–H10 0.1059 0.1086 963
C1–H11 0.1106 0.1088 -441
C1–H12 0.1122 0.1087 -969
C6–H13 0.1118 0.1073 -1291
C7–H14 0.1073 0.1077 117

**C#C/C=C/C=C/C1CCC1**

Energy above the relaxed shape: 733.6 kJ/mol

{"atoms": ["C", "C", "C", "C", "C", "C", "C", "C", "C", "C", "H", "H", "H", "H", "H", "H", "H", "H", "H", "H", "H", "H"],
 "positions": [[0.0662, 0.1369, -0.5641], [0.0221, 0.0997, -0.4484], [-0.0293, 0.0371, -0.3557], [0.0248, 0.0372, -0.2251], [-0.0464, -0.004, -0.1058], [0.0286, 0.01, 0.0067], [-0.0291, -0.0343, 0.1265], [0.0559, -0.1434, 0.2472], [-0.0025, -0.073, 0.3637], [-0.059, 0.0392, 0.2446], [0.1071, 0.1816, -0.6665], [-0.1397, -0.0108, -0.3558], [0.1163, 0.1122, -0.2097], [-0.1456, -0.0482, -0.116], [0.0997, 0.0593, 0.0164], [-0.1198, -0.1016, 0.1327], [0.0606, -0.2398, 0.2329], [0.1783, -0.1045, 0.2296], [-0.1056, -0.1435, 0.3907], [0.0454, -0.057, 0.4458], [0.0234, 0.1133, 0.2597], [-0.1405, 0.092, 0.284]],
 "forces": [[-508.0, 24.0, 1530.0], [5652.0, 5776.0, -13276.0], [-5843.0, -5624.0, 10637.0], [20.0, 2518.0, -1488.0], [2371.0, 246.0, -1255.0], [-12569.0, -7074.0, -1675.0], [-2231.0, -6608.0, 3867.0], [4936.0, 7120.0, -2595.0], [-8297.0, -2339.0, -6614.0], [4552.0, 2804.0, 6320.0], [-1127.0, -1170.0, 3039.0], [2465.0, 906.0, -545.0], [-1643.0, -2067.0, -277.0], [435.0, -77.0, 408.0], [11329.0, 7356.0, 617.0], [580.0, 276.0, -1958.0], [-286.0, -4960.0, -694.0], [-3071.0, -987.0, 576.0], [2516.0, 1954.0, -323.0], [2952.0, 1449.0, 4567.0], [-325.0, 67.0, -170.0], [-1909.0, 410.0, -693.0]]}

Bond to hydrogen, length, relaxed length, force on H away from its neighbour:
C1–H11 0.1190 0.1062 -3442
C3–H12 0.1203 0.1083 -2621
C4–H13 0.1193 0.1084 -2595
C5–H14 0.1091 0.1087 -403
C6–H15 0.0871 0.1087 13486
C7–H16 0.1131 0.1092 -737
C8–H17 0.0976 0.1087 4989
C8–H18 0.1296 0.1091 -3274
C9–H19 0.1278 0.1089 -3176
C9–H20 0.0964 0.1086 5597
C10–H21 0.1118 0.1090 -218
C10–H22 0.1048 0.1088 1431

**O=C(O)C/C(Cl)=N\O**

Energy above the relaxed shape: 82.7 kJ/mol

{"atoms": ["O", "C", "O", "C", "C", "Cl", "N", "O", "H", "H", "H", "H"],
 "positions": [[0.0654, 0.1742, -0.0526], [-0.0328, 0.1074, -0.069], [-0.1502, 0.1568, -0.1131], [-0.0446, -0.0411, -0.0444], [0.0845, -0.0998, 0.0018], [0.2145, -0.1677, -0.1431], [0.1235, -0.1121, 0.1223], [0.0276, -0.0603, 0.2102], [-0.1367, 0.2514, -0.1265], [-0.0772, -0.0888, -0.1366], [-0.1213, -0.0567, 0.0313], [0.069, -0.0747, 0.2955]],
 "forces": [[-59.0, -53.0, 13.0], [78.0, 150.0, -56.0], [18.0, -91.0, 34.0], [350.0, -143.0, -551.0], [1543.0, -782.0, -769.0], [-2244.0, 1162.0, 2542.0], [240.0, -156.0, -1206.0], [-35.0, 5.0, -94.0], [13.0, 28.0, -1.0], [-37.0, 1.0, -9.0], [81.0, -99.0, 57.0], [52.0, -23.0, 40.0]]}

Bond to hydrogen, length, relaxed length, force on H away from its neighbour:
O3–H9 0.0965 0.0965 29
C4–H10 0.1088 0.1088 18
C4–H11 0.1089 0.1089 -3
O8–H12 0.0959 0.0959 61